## Conformers, calculated (isolated molecules, atoms numbered as in the SMILES, hydrogens last, machine-learned potential, ±0.1 kcal/mol)

### C/C(=C\C(F)F)c1ncns1

conformer: shape | energy above the lowest (kcal/mol)
- 1: C2-C3-C4-F5 -121°; C1-C2-C7-N8 14° | 0.00
- 2: C2-C3-C4-F5 -60°; C1-C2-C7-N8 -180° | 0.75
- 3: C2-C3-C4-F5 60°; C1-C2-C7-N8 -9° | 1.45

### CNCC1(N(c2nnns2)C(F)(F)C(C)(C)C)CCCC1

- 1: C1-N2-C3-C4 114°; N2-C3-C4-N5 56°; C3-C4-N5-C6 -96°; C4-N5-C6-N7 -105°; C4-N5-C11-F12 -78° | 0.00
- 2: C1-N2-C3-C4 -176°; N2-C3-C4-N5 -67°; C3-C4-N5-C6 91°; C4-N5-C6-N7 -93°; C4-N5-C11-F12 -35°; hydrogen bond N2-H···N7 2.30 Å | 1.70
- 3: C1-N2-C3-C4 170°; N2-C3-C4-N5 -67°; C3-C4-N5-C6 16°; C4-N5-C6-N7 -73°; C4-N5-C11-F12 -99° | 1.98
- 4: C1-N2-C3-C4 172°; N2-C3-C4-N5 51°; C3-C4-N5-C6 -122°; C4-N5-C6-N7 -103°; C4-N5-C11-F12 -32° | 2.65
- 5: C1-N2-C3-C4 172°; N2-C3-C4-N5 177°; C3-C4-N5-C6 -85°; C4-N5-C6-N7 -92°; C4-N5-C11-F12 28° | 3.35

### C#CCc1ccc(P(C)C)o1

- 1: C2-C3-C4-C5 -1°; C6-C7-P8-C9 -130° | 0.00
- 2: C2-C3-C4-C5 -116°; C6-C7-P8-C9 -131° | 0.71

### CC#CNC(=O)NCOC

- 1: C3-N4-C5-O6 -180°; N4-C5-N7-C8 -175°; C5-N7-C8-O9 100°; N7-C8-O9-C10 -70° | 0.00
- 2: C3-N4-C5-O6 0°; N4-C5-N7-C8 -22°; C5-N7-C8-O9 73°; N7-C8-O9-C10 67°; hydrogen bond N4-H···O9 2.10 Å | 3.58
- 3: C3-N4-C5-O6 178°; N4-C5-N7-C8 -175°; C5-N7-C8-O9 -178°; N7-C8-O9-C10 -180° | 4.22
- 4: C3-N4-C5-O6 -1°; N4-C5-N7-C8 12°; C5-N7-C8-O9 -71°; N7-C8-O9-C10 178°; hydrogen bond N4-H···O9 2.13 Å | 5.39

### Cc1ccc(/C=C/C=O)cc1

- 1: C4-C5-C6-C7 0°; C6-C7-C8-O9 179° | 0.00
- 2: C4-C5-C6-C7 -3°; C6-C7-C8-O9 1° | 2.05

### O=C1NC(=O)[C@@H](Br)[C@H]1CCl

- 1: C6-C8-C9-Cl10 -65° | 0.00
- 2: C6-C8-C9-Cl10 60° | 1.23
- 3: C6-C8-C9-Cl10 -159° | 2.75
- 4: C6-C8-C9-Cl10 178° | 4.06